Calculated proton affinities (gas phase, 298.15 K, ±0.02 eV)

COC(=O)c1cccc2cc(Cl)[nH]c12

ion formed: atom, proton affinity (eV)
COC(=[OH+])c1cccc2cc(Cl)[nH]c12: O, 8.775
C[OH+]C(=O)c1cccc2cc(Cl)[nH]c12: O, 7.874

Cc1ccc(-c2cc(C=O)no2)cc1

Cc1ccc(-c2cc(C=O)[nH+]o2)cc1: N, 8.982
Cc1ccc(-c2cc(C=[OH+])no2)cc1: O, 8.342

C=CC1NCCN1

C=CC1NCC[NH2+]1: N, 9.823

O=[N+]([O-])c1cnc(F)nc1

O=[N+]([O-])c1cnc(F)[nH+]c1: N, 8.215

N#Cc1ccc(C(O)CC(=O)CS)cc1

N#Cc1ccc(C(O)CC(=[OH+])CS)cc1: O, 8.740
[NH+]#Cc1ccc(C(O)CC(=O)CS)cc1: N, 8.565
N#Cc1ccc(C(O)CC(=O)C[SH2+])cc1: S, 8.243

COC(=O)c1ccncc1SC

COC(=O)c1cc[nH+]cc1SC: N, 9.584
COC(=[OH+])c1ccncc1SC: O, 9.057